**Effects of one substituent, calculated (gas phase, 298.15 K, ±3 kJ/mol)**

**Bond dissociation enthalpy**

| substituent | molecule | product | bond dissociation enthalpy (kJ/mol) |
| --- | --- | --- | --- |
| H | COC(=O)COS(C)(=O)=O | COC(=O)[CH]OS(C)(=O)=O + [H] | 398.9 |
| ethynyl | C#CCOC(=O)COS(C)(=O)=O | C#CCOC(=O)[CH]OS(C)(=O)=O + [H] | 398.8 |
| methoxy | COCOC(=O)COS(C)(=O)=O | COCOC(=O)[CH]OS(C)(=O)=O + [H] | 399.2 |
| vinyl | C=CCOC(=O)COS(C)(=O)=O | C=CCOC(=O)[CH]OS(C)(=O)=O + [H] | 400.4 |
| cyclopropyl | CS(=O)(=O)OCC(=O)OCC1CC1 | CS(=O)(=O)O[CH]C(=O)OCC1CC1 + [H] | 399.2 |
| hydroxymethyl | CS(=O)(=O)OCC(=O)OCCO | CS(=O)(=O)O[CH]C(=O)OCCO + [H] | 401.6 |
| acetyl | CC(=O)COC(=O)COS(C)(=O)=O | CC(=O)COC(=O)[CH]OS(C)(=O)=O + [H] | 396.8 |
| benzyl | CS(=O)(=O)OCC(=O)OCCc1ccccc1 | CS(=O)(=O)O[CH]C(=O)OCCc1ccccc1 + [H] | 400.0 |

| substituent | molecule | product | bond dissociation enthalpy (kJ/mol) |
| --- | --- | --- | --- |
| tert-butyl | CC(C)(C)c1cccc(CCC(F)(F)F)c1 | CC(C)(C)c1cccc([CH]CC(F)(F)F)c1 + [H] | 372.7 |
| carbamoyl | NC(=O)c1cccc(CCC(F)(F)F)c1 | NC(=O)c1cccc([CH]CC(F)(F)F)c1 + [H] | 372.0 |
| nitro | O=[N+]([O-])c1cccc(CCC(F)(F)F)c1 | O=[N+]([O-])c1cccc([CH]CC(F)(F)F)c1 + [H] | 373.5 |
| H | FC(F)(F)CCc1ccccc1 | FC(F)(F)C[CH]c1ccccc1 + [H] | 372.7 |
| formyl | O=Cc1cccc(CCC(F)(F)F)c1 | O=Cc1cccc([CH]CC(F)(F)F)c1 + [H] | 373.7 |
| isopropyl | CC(C)c1cccc(CCC(F)(F)F)c1 | CC(C)c1cccc([CH]CC(F)(F)F)c1 + [H] | 372.3 |
| chloro | FC(F)(F)CCc1cccc(Cl)c1 | FC(F)(F)C[CH]c1cccc(Cl)c1 + [H] | 372.9 |
| ethynyl | C#Cc1cccc(CCC(F)(F)F)c1 | C#Cc1cccc([CH]CC(F)(F)F)c1 + [H] | 373.4 |

**Deprotonation enthalpy**

| substituent | molecule | product | deprotonation enthalpy (kJ/mol) |
| --- | --- | --- | --- |
| acetoxy | CCc1cccc(C(=O)NCOC(C)=O)c1 | CCc1cccc(C(=O)[N-]COC(C)=O)c1 | 1458.5 |
| tert-butyl | CCc1cccc(C(=O)NCC(C)(C)C)c1 | CCc1cccc(C(=O)[N-]CC(C)(C)C)c1 | 1470.4 |
| cyano | CCc1cccc(C(=O)NCC#N)c1 | CCc1cccc(C(=O)[N-]CC#N)c1 | 1414.1 |
| methoxy | CCc1cccc(C(=O)NCOC)c1 | CCc1cccc(C(=O)[N-]COC)c1 | 1464.1 |
| formyl | CCc1cccc(C(=O)NCC=O)c1 | CCc1cccc(C(=O)[N-]CC=O)c1 | 1446.2 |
| aminomethyl | CCc1cccc(C(=O)NCCN)c1 | CCc1cccc(C(=O)[N-]CCN)c1 | 1466.3 |
| ethynyl | C#CCNC(=O)c1cccc(CC)c1 | C#CC[N-]C(=O)c1cccc(CC)c1 | 1455.4 |
| cyclopropyl | CCc1cccc(C(=O)NCC2CC2)c1 | CCc1cccc(C(=O)[N-]CC2CC2)c1 | 1475.5 |